Reaction enthalpies from bond strengths (calculated, isolated molecules, 298.15 K, bond dissociation enthalpies in kJ/mol, from a machine-learned potential, ±2 kJ/mol):

CC1CCN(C=O)C1 + bromine (BrBr) -> bromomethane (CBr) + O=CN1CCC(Br)C1: ΔH -21 kJ/mol
  broken: C-C in CC1CCN(C=O)C1 372, Br-Br in bromine (BrBr) 192
  formed: C-Br in bromomethane (CBr) 294, C-Br in O=CN1CCC(Br)C1 291